**Bonds broken and formed, calculated (gas phase, 298.15 K, bond dissociation enthalpies in kJ/mol, machine-learned potential, ±2 kJ/mol)**

CCc1ccc(CO)cc1 + Cl (hydrogen chloride) → CCc1ccc(CO)cc1Cl + [H][H] (hydrogen)
Broken: C-H in CCc1ccc(CO)cc1 470.2, Cl-H in Cl (hydrogen chloride) 431.1
Formed: C-Cl in CCc1ccc(CO)cc1Cl 406.8, H-H in [H][H] (hydrogen) 435.4
ΔH = 901.3 - 842.2 = 59.1 kJ/mol

CCc1ccc(Cc2ccccc2)cc1 + Cl (hydrogen chloride) → ClCc1ccccc1 (chloromethylbenzene) + CCc1ccccc1 (ethylbenzene)
Broken: C-C in CCc1ccc(Cc2ccccc2)cc1 379.7, Cl-H in Cl (hydrogen chloride) 431.1
Formed: C-Cl in ClCc1ccccc1 (chloromethylbenzene) 299.6, C-H in CCc1ccccc1 (ethylbenzene) 472.3
ΔH = 810.8 - 771.9 = 38.9 kJ/mol

CN(C)c1ccc(C=O)cc1 + C (methane) → Cc1ccc(C=O)cc1 + CNC (dimethylamine)
Broken: C-N in CN(C)c1ccc(C=O)cc1 404.8, C-H in C (methane) 438.0
Formed: C-C in Cc1ccc(C=O)cc1 434.3, N-H in CNC (dimethylamine) 392.6
ΔH = 842.8 - 826.9 = 15.9 kJ/mol

CN(C)c1ccc(F)cc1 + CCl (chloromethane) → CF (fluoromethane) + CN(C)c1ccc(Cl)cc1
Broken: F-C in CN(C)c1ccc(F)cc1 529.8, C-Cl in CCl (chloromethane) 349.7
Formed: F-C in CF (fluoromethane) 461.5, C-Cl in CN(C)c1ccc(Cl)cc1 410.1
ΔH = 879.5 - 871.6 = 7.9 kJ/mol